**Reaction energies (computed, gas phase, 298.15 K, ±0.7 kcal/mol)**

reaction	type	ΔH (kcal/mol)
CC(Br)CN1CC1c1ccncc1 → C=CCN1CC1c1ccncc1 + Br (hydrogen bromide)	reverse of the addition of hydrogen bromide to the C=C bond	19.8
C=CN1CC1c1ccc(C#N)c([N+](=O)[O-])c1 + O (water) → C=CN1CC1c1ccc(C#N)cc1 + O[N+](=O)[O-] (nitric acid)	reverse of the nitration of the aromatic ring with nitric acid	23.8
CC(O)(O)C1CN1Br → CC(=O)C1CN1Br + O (water)	reverse of the hydration of the carbonyl group	7.8
CN=C(C)CC1CN1O + O (water) → CC(=O)CC1CN1O + CN (methylamine)	reverse of the imine formation with methylamine	0.3
CN=C(C)CC1CN1[Si](C)(C)C + O (water) → CC(=O)CC1CN1[Si](C)(C)C + CN (methylamine)	reverse of the imine formation with methylamine	-0.3
CC(C)=O (acetone) + CN1CC1 → CC(=O)CN1CC1 + C (methane)	reverse of the exchange of groups with methane	-3.0